**Computed proton affinities (gas phase, 298.15 K, from a machine-learned potential, ±0.02 eV)**

COC(=O)CC(C)CC(=O)O:

ion formed	atom	proton affinity (eV)
COC(=[OH+])CC(C)CC(=O)O	O	9.143

Nc1cc(Cl)ccn1:

ion formed	atom	proton affinity (eV)
Nc1cc(Cl)cc[nH+]1	N	9.667
[NH3+]c1cc(Cl)ccn1	N	8.850

Nc1ccn[nH]1:

ion formed	atom	proton affinity (eV)
Nc1cc[nH+][nH]1	N	9.673
[NH3+]c1ccn[nH]1	N	8.548

CN(C)CN=C=N:

ion formed	atom	proton affinity (eV)
C[NH+](C)CN=C=N	N	9.752

CC#CCC(=O)CO:

ion formed	atom	proton affinity (eV)
CC#CCC(=[OH+])CO	O	8.624

CC(=O)C(N)C(=O)NCCl:

ion formed	atom	proton affinity (eV)
CC(=O)C([NH3+])C(=O)NCCl	N	9.369
CC(=O)C(N)C(=[OH+])NCCl	O	9.163

C=CC(N=C=O)c1ccc(C)cc1:

ion formed	atom	proton affinity (eV)
C=CC([NH+]=C=O)c1ccc(C)cc1	N	8.498
C=CC(N=C=[OH+])c1ccc(C)cc1	O	7.776

CC(=O)C(=O)CCC(=O)N(C)C:

ion formed	atom	proton affinity (eV)
CC(=O)C(=O)CCC(=[OH+])N(C)C	O	9.657

C1COC2OCCC2C1:

ion formed	atom	proton affinity (eV)
C1C[OH+]C2OCCC2C1	O	8.892
C1COC2[OH+]CCC2C1	O	8.714

Cc1ccc(C=CC(=O)OCS(C)(=O)=O)cc1:

ion formed	atom	proton affinity (eV)
Cc1ccc(C=CC(=[OH+])OCS(C)(=O)=O)cc1	O	9.113